Calculated bond lengths and angles (gas phase, atoms numbered as in the SMILES, hydrogens last):

CC(C)(C)CCCc1nnco1

{"bond": "C1-C2", "length_angstrom": 1.527}
{"bond": "C2-C3", "length_angstrom": 1.528}
{"bond": "C2-C4", "length_angstrom": 1.527}
{"bond": "C2-C5", "length_angstrom": 1.535}
{"bond": "C5-C6", "length_angstrom": 1.523}
{"bond": "C6-C7", "length_angstrom": 1.531}
{"bond": "C7-C8", "length_angstrom": 1.481}
{"bond": "C8:N9", "length_angstrom": 1.289}
{"bond": "N9:N10", "length_angstrom": 1.405}
{"bond": "N10:C11", "length_angstrom": 1.283}
{"bond": "C11:O12", "length_angstrom": 1.353}
{"bond": "O12:C8", "length_angstrom": 1.362}

{"angle": "C1-C2-C3", "value_degrees": 108.8}
{"angle": "C1-C2-C4", "value_degrees": 109.0}
{"angle": "C1-C2-C5", "value_degrees": 107.8}
{"angle": "C3-C2-C4", "value_degrees": 109.6}
{"angle": "C3-C2-C5", "value_degrees": 110.7}
{"angle": "C4-C2-C5", "value_degrees": 110.9}
{"angle": "C2-C5-C6", "value_degrees": 116.1}
{"angle": "C5-C6-C7", "value_degrees": 111.9}
{"angle": "C6-C7-C8", "value_degrees": 112.3}
{"angle": "C7-C8-N9", "value_degrees": 128.9}
{"angle": "C7-C8-O12", "value_degrees": 118.4}
{"angle": "N9-C8-O12", "value_degrees": 112.6}
{"angle": "C8-N9-N10", "value_degrees": 106.3}
{"angle": "N9-N10-C11", "value_degrees": 105.5}

O=C=C/C=C/c1ccncc1

{"bond": "O1=C2", "length_angstrom": 1.159}
{"bond": "C2=C3", "length_angstrom": 1.323}
{"bond": "C3-C4", "length_angstrom": 1.449}
{"bond": "C4=C5", "length_angstrom": 1.344}
{"bond": "C5-C6", "length_angstrom": 1.461}
{"bond": "C6:C7", "length_angstrom": 1.398}
{"bond": "C7:C8", "length_angstrom": 1.386}
{"bond": "C8:N9", "length_angstrom": 1.338}
{"bond": "N9:C10", "length_angstrom": 1.334}
{"bond": "C10:C11", "length_angstrom": 1.389}
{"bond": "C11:C6", "length_angstrom": 1.396}

{"angle": "O1-C2-C3", "value_degrees": 179.9}
{"angle": "C2-C3-C4", "value_degrees": 122.1}
{"angle": "C3-C4-C5", "value_degrees": 123.3}
{"angle": "C4-C5-C6", "value_degrees": 125.6}
{"angle": "C5-C6-C7", "value_degrees": 124.1}
{"angle": "C5-C6-C11", "value_degrees": 119.5}
{"angle": "C7-C6-C11", "value_degrees": 116.4}
{"angle": "C6-C7-C8", "value_degrees": 119.4}
{"angle": "C7-C8-N9", "value_degrees": 124.3}
{"angle": "C8-N9-C10", "value_degrees": 116.2}
{"angle": "N9-C10-C11", "value_degrees": 123.9}
{"angle": "C10-C11-C6", "value_degrees": 119.8}

O=CNCN(c1nnn[nH]1)c1onc(C(F)(F)C=O)c1O

{"bond": "O1=C2", "length_angstrom": 1.221}
{"bond": "C2-N3", "length_angstrom": 1.350}
{"bond": "N3-C4", "length_angstrom": 1.443}
{"bond": "C4-N5", "length_angstrom": 1.452}
{"bond": "N5-C6", "length_angstrom": 1.371}
{"bond": "C6:N7", "length_angstrom": 1.316}
{"bond": "N7:N8", "length_angstrom": 1.363}
{"bond": "N8:N9", "length_angstrom": 1.280}
{"bond": "N9:N10", "length_angstrom": 1.356}
{"bond": "N5-C11", "length_angstrom": 1.391}
{"bond": "C11:O12", "length_angstrom": 1.354}
{"bond": "O12:N13", "length_angstrom": 1.392}
{"bond": "N13:C14", "length_angstrom": 1.308}
{"bond": "C14-C15", "length_angstrom": 1.500}
{"bond": "C15-F16", "length_angstrom": 1.336}
{"bond": "C15-F17", "length_angstrom": 1.362}
{"bond": "C15-C18", "length_angstrom": 1.540}
{"bond": "C18=O19", "length_angstrom": 1.198}
{"bond": "C14:C20", "length_angstrom": 1.422}
{"bond": "C20-O21", "length_angstrom": 1.342}
{"bond": "N10:C6", "length_angstrom": 1.337}
{"bond": "C20:C11", "length_angstrom": 1.362}

{"angle": "O1-C2-N3", "value_degrees": 124.2}
{"angle": "C2-N3-C4", "value_degrees": 122.1}
{"angle": "N3-C4-N5", "value_degrees": 114.8}
{"angle": "C4-N5-C6", "value_degrees": 121.1}
{"angle": "C4-N5-C11", "value_degrees": 118.2}
{"angle": "C6-N5-C11", "value_degrees": 119.9}
{"angle": "N5-C6-N7", "value_degrees": 125.6}
{"angle": "N5-C6-N10", "value_degrees": 125.4}
{"angle": "N7-C6-N10", "value_degrees": 108.9}
{"angle": "C6-N7-N8", "value_degrees": 105.6}
{"angle": "N7-N8-N9", "value_degrees": 110.9}
{"angle": "N8-N9-N10", "value_degrees": 106.8}
{"angle": "N9-N10-C6", "value_degrees": 107.7}
{"angle": "N5-C11-O12", "value_degrees": 114.3}

NNc1cccnc1/N=C/c1ccsn1

{"bond": "N1-N2", "length_angstrom": 1.408}
{"bond": "N2-C3", "length_angstrom": 1.384}
{"bond": "C3:C4", "length_angstrom": 1.392}
{"bond": "C4:C5", "length_angstrom": 1.389}
{"bond": "C5:C6", "length_angstrom": 1.387}
{"bond": "C6:N7", "length_angstrom": 1.335}
{"bond": "N7:C8", "length_angstrom": 1.326}
{"bond": "C8-N9", "length_angstrom": 1.409}
{"bond": "N9=C10", "length_angstrom": 1.279}
{"bond": "C10-C11", "length_angstrom": 1.460}
{"bond": "C11:C12", "length_angstrom": 1.422}
{"bond": "C12:C13", "length_angstrom": 1.365}
{"bond": "C13:S14", "length_angstrom": 1.702}
{"bond": "S14:N15", "length_angstrom": 1.637}
{"bond": "C8:C3", "length_angstrom": 1.412}
{"bond": "N15:C11", "length_angstrom": 1.326}

{"angle": "N1-N2-C3", "value_degrees": 119.8}
{"angle": "N2-C3-C4", "value_degrees": 123.4}
{"angle": "N2-C3-C8", "value_degrees": 119.2}
{"angle": "C4-C3-C8", "value_degrees": 117.3}
{"angle": "C3-C4-C5", "value_degrees": 119.0}
{"angle": "C4-C5-C6", "value_degrees": 119.2}
{"angle": "C5-C6-N7", "value_degrees": 122.6}
{"angle": "C6-N7-C8", "value_degrees": 118.4}
{"angle": "N7-C8-N9", "value_degrees": 120.6}
{"angle": "N7-C8-C3", "value_degrees": 123.5}
{"angle": "N9-C8-C3", "value_degrees": 115.9}
{"angle": "C8-N9-C10", "value_degrees": 118.0}
{"angle": "N9-C10-C11", "value_degrees": 120.2}
{"angle": "C10-C11-C12", "value_degrees": 125.7}

CC/C=N\CO

{"bond": "C1-C2", "length_angstrom": 1.528}
{"bond": "C2-C3", "length_angstrom": 1.501}
{"bond": "C3=N4", "length_angstrom": 1.270}
{"bond": "N4-C5", "length_angstrom": 1.448}
{"bond": "C5-O6", "length_angstrom": 1.405}

{"angle": "C1-C2-C3", "value_degrees": 110.7}
{"angle": "C2-C3-N4", "value_degrees": 128.7}
{"angle": "C3-N4-C5", "value_degrees": 119.8}
{"angle": "N4-C5-O6", "value_degrees": 109.3}